Isomers (calculated, isolated molecules, 298.15 K, ±0.8 kJ/mol)

C5H8N2O:

| isomer | relative enthalpy (kJ/mol) |
| --- | --- |
| N#CC/N=C\CCO | 16 |
| N#CC/N=C/CCO | 0 |

C8H10N2O3:

| isomer | relative enthalpy (kJ/mol) |
| --- | --- |
| CC(=O)NC(=O)/C=C/[C@@H](O)CC#N | 3 |
| CC(=O)NC(=O)/C=C\[C@@H](O)CC#N | 0 |

C7H11ClO:

| isomer | relative enthalpy (kJ/mol) |
| --- | --- |
| C=CCC[C@@H](Cl)[C@H]1CO1 | 5 |
| C=CCC[C@@H](Cl)[C@@H]1CO1 | 0 |